**Calculated conformers (isolated molecules, atoms numbered as in the SMILES, hydrogens last, machine-learned potential, ±0.4 kJ/mol)**

C#C[C@H]1CC[C@@H](O)NC[C@@H]1B(O)O:

| conformer | shape | energy above the lowest (kJ/mol) |
| --- | --- | --- |
| 1 | C5-C6-O7-H21 -50°; C9-C10-B11-O12 -28°; C10-B11-O12-H26 0°; C10-B11-O13-H27 177°; hydrogen bond O12-H···N8 1.85 Å | 0.0 |
| 2 | C5-C6-O7-H21 -49°; C9-C10-B11-O12 -133°; C10-B11-O12-H26 -178°; C10-B11-O13-H27 -3° | 16.7 |
| 3 | C5-C6-O7-H21 50°; C9-C10-B11-O12 -133°; C10-B11-O12-H26 -178°; C10-B11-O13-H27 -180° | 21.6 |
| 4 | C5-C6-O7-H21 169°; C9-C10-B11-O12 124°; C10-B11-O12-H26 6°; C10-B11-O13-H27 -178° | 22.7 |
| 5 | C5-C6-O7-H21 175°; C9-C10-B11-O12 -82°; C10-B11-O12-H26 179°; C10-B11-O13-H27 -177° | 35.6 |

O=CN1CCC(CO)CC1:

| conformer | shape | energy above the lowest (kJ/mol) |
| --- | --- | --- |
| 1 | O1-C2-N3-C4 -176°; C5-C6-C7-O8 -61°; C6-C7-O8-H19 -179° | 0.0 |
| 2 | O1-C2-N3-C4 2°; C5-C6-C7-O8 -178°; C6-C7-O8-H19 68° | 1.6 |
| 3 | O1-C2-N3-C4 3°; C5-C6-C7-O8 -63°; C6-C7-O8-H19 73° | 2.3 |
| 4 | O1-C2-N3-C4 -176°; C5-C6-C7-O8 60°; C6-C7-O8-H19 73° | 3.0 |
| 5 | O1-C2-N3-C4 -2°; C5-C6-C7-O8 -60°; C6-C7-O8-H19 -74° | 4.5 |

O=C(O)/C=N\CC(F)(F)F:

| conformer | shape | energy above the lowest (kJ/mol) |
| --- | --- | --- |
| 1 | O1-C2-O3-H11 0°; O1-C2-C4-N5 0°; C4-N5-C6-C7 180°; N5-C6-C7-F8 -180° | 0.0 |
| 2 | O1-C2-O3-H11 1°; O1-C2-C4-N5 -155°; C4-N5-C6-C7 90°; N5-C6-C7-F8 -62° | 13.5 |
| 3 | O1-C2-O3-H11 180°; O1-C2-C4-N5 -4°; C4-N5-C6-C7 -177°; N5-C6-C7-F8 60° | 21.9 |
| 4 | O1-C2-O3-H11 -179°; O1-C2-C4-N5 -119°; C4-N5-C6-C7 -109°; N5-C6-C7-F8 -58° | 24.0 |

COc1ccc(-c2ccc(C)[nH]2)cc1:

| conformer | shape | energy above the lowest (kJ/mol) |
| --- | --- | --- |
| 1 | C1-O2-C3-C4 0°; C5-C6-C7-C8 -28° | 0.0 |
| 2 | C1-O2-C3-C4 0°; C5-C6-C7-C8 -152° | 0.0 |

C[S@](=O)/C=C\C(=O)OCc1ccc(C#N)cc1:

| conformer | shape | energy above the lowest (kJ/mol) |
| --- | --- | --- |
| 1 | C1-S2-C4-C5 -86°; C4-C5-C6-O7 9°; C5-C6-O8-C9 -178°; C6-O8-C9-C10 79°; O8-C9-C10-C11 71° | 0.0 |
| 2 | C1-S2-C4-C5 -86°; C4-C5-C6-O7 10°; C5-C6-O8-C9 179°; C6-O8-C9-C10 -87°; O8-C9-C10-C11 -85° | 0.4 |
| 3 | C1-S2-C4-C5 -88°; C4-C5-C6-O7 14°; C5-C6-O8-C9 177°; C6-O8-C9-C10 -81°; O8-C9-C10-C11 -74° | 0.5 |
| 4 | C1-S2-C4-C5 -87°; C4-C5-C6-O7 12°; C5-C6-O8-C9 180°; C6-O8-C9-C10 179°; O8-C9-C10-C11 -95° | 3.8 |

CNc1[nH]cc(S(C)(=O)=O)c1C(F)(F)F:

| conformer | shape | energy above the lowest (kJ/mol) |
| --- | --- | --- |
| 1 | C1-N2-C3-N4 40°; C5-C6-S7-C8 106°; C6-C11-C12-F13 166° | 0.0 |
| 2 | C1-N2-C3-N4 -120°; C5-C6-S7-C8 -106°; C6-C11-C12-F13 -151° | 14.3 |
| 3 | C1-N2-C3-N4 145°; C5-C6-S7-C8 -119°; C6-C11-C12-F13 10° | 19.2 |
| 4 | C1-N2-C3-N4 28°; C5-C6-S7-C8 23°; C6-C11-C12-F13 -43° | 20.9 |